Computed geometry and vibrations of O=C[C@@H]1N[C@H]1S, C3H5NOS (gas phase, Å, at the energy minimum)

Vibrational wavenumbers, cm⁻¹: 118, 191, 221, 260, 297, 386, 718, 747, 834, 860, 949, 989, 1018, 1072, 1094, 1156, 1218, 1289, 1329, 1407, 1415, 1753, 2702, 2979, 3161, 3194, 3471
Zero-point energy: 208.3 kJ/mol
Entropy at 298.15 K (vibrations below 60 cm^-1 counted as 60): 334.2 J/(mol K)
Rotational constants (GHz): 9.406, 1.500, 1.457

11
O=C[C@@H]1N[C@H]1S C3H5NOS
H 1.6036 -0.2476 -0.8651
H 0.1531 -1.1203 2.2435
H 0.2921 1.4580 -0.1262
H -0.9463 -1.3787 0.0036
S -1.5747 1.0199 -1.6685
N 0.6396 -0.4335 -1.1340
H -2.2737 1.6813 -0.7382
O 1.7647 -0.2186 1.4430
C 0.6514 -0.6881 1.3625
C -0.1139 -0.6963 0.0933
C -0.1957 0.6240 -0.6140